Relaxed molecules: calculated positions (Å); atoms in no particular order

atom x y z
C1 -0.36 -2.58 -0.44
H2 0.31 0.31 -2.08
C3 0.98 -1.65 -2.69
C4 0.98 -3.01 -2.40
C5 -1.19 1.64 1.38
C6 -0.49 0.64 0.65
C7 -0.35 -1.24 -0.75
H8 -2.25 1.73 1.54
C9 -0.14 3.68 2.63
C10 0.31 -0.75 -1.87
C11 0.31 -3.47 -1.27
H12 1.50 -1.28 -3.57
H13 1.50 -3.70 -3.05
N14 0.80 0.83 0.63
H15 0.44 4.45 2.13
H16 0.30 3.47 3.60
H17 0.31 -4.53 -1.04
O18 -1.11 -0.39 0.06
Cl19 -1.77 4.33 2.92
C20 -0.20 2.45 1.81
H21 -0.88 -2.92 0.44
O22 1.00 2.00 1.38

SMILES: ClCc1cc(Oc2ccccc2)no1


atom x y z
H1 -2.65 0.88 2.38
H2 2.02 -0.08 -1.91
H3 1.84 -3.06 -1.20
O4 -1.47 -0.48 1.48
H5 -1.95 2.27 0.22
H6 2.98 -2.27 -2.43
C7 0.05 0.38 -0.12
C8 -1.57 1.86 1.17
C9 0.61 -0.80 -0.44
C10 1.66 -0.97 -1.41
O11 -2.58 1.82 2.13
H12 0.24 -1.68 0.07
C13 -1.02 0.48 0.88
H14 0.38 1.30 -0.60
C15 2.19 -2.16 -1.70
H16 -0.74 2.50 1.49

SMILES: C=C/C=C/C(=O)CO